Geometry and vibrations, calculated (gas phase, Å, at the energy minimum)

CCO[C@H](NN)[Si](C)(C)[C@@H]1C[C@H]2[C@H](Br)[C@H]2S1, C10H21BrN2OSSi

37
CCO[C@H](NN)[Si](C)(C)[C@@H]1C[C@H]2[C@H](Br)[C@H]2S1
C -0.6839 -1.0977 1.1575
H -2.7051 -2.0826 -1.2791
H 0.4933 -1.4019 3.5256
C 0.2980 3.0726 -2.1554
H 0.0822 1.0993 -2.8948
H 2.2465 3.5550 -1.1081
C 1.2651 3.1186 -0.9994
N -0.9976 -3.3806 0.7481
H 0.6920 0.2612 2.9450
H 2.8425 -1.9131 2.8420
Si -0.7456 -0.7197 -0.7061
H 0.7118 -1.1904 -2.6491
H -0.7371 3.8184 -0.3009
H -3.2054 -0.4497 -0.8393
N -1.4358 -2.2641 1.5244
O 0.7136 -1.1782 1.4760
C 1.0227 -0.7728 2.8000
H -1.2066 1.6298 -0.1849
S 1.1823 1.6023 -0.0543
H -1.6825 -4.1157 0.8504
H 0.5926 3.5222 -3.0932
C 0.0617 4.0033 -1.0030
H 1.5267 -1.5472 -1.1231
C -0.4278 1.1462 -0.7824
H -0.1024 -3.7239 1.0817
H 3.0279 -0.2532 2.2653
C 0.5779 -1.6164 -1.6534
H 0.3129 -2.6672 -1.7589
H -1.1169 -0.2578 1.7171
Br 0.3061 5.8757 -1.2932
H -1.3379 -2.4483 2.5188
C -0.4421 1.7525 -2.1932
C -2.4547 -1.0269 -1.3807
H -2.5162 -0.7592 -2.4367
H -1.4701 1.8644 -2.5424
H 2.7964 -0.5696 3.9918
C 2.5155 -0.8852 2.9880

Harmonic vibrations (cm^-1): 26, 37, 39, 65, 69, 79, 100, 106, 126, 144, 147, 161, 167, 189, 194, 204, 221, 237, 253, 261, 280, 306, 331, 360, 386, 451, 462, 566, 626, 645, 674, 706, 714, 751, 763, 775, 800, 814, 824, 825, 838, 857, 880, 894, 906, 952, 983, 995, 999, 1010, 1020, 1043, 1079, 1082, 1106, 1150, 1168, 1182, 1187, 1193, 1197, 1224, 1267, 1280, 1282, 1286, 1290, 1308, 1324, 1338, 1351, 1398, 1403, 1436, 1454, 1461, 1464, 1472, 1485, 1489, 1491, 1506, 1525, 1661, 2980, 2989, 3015, 3024, 3029, 3034, 3037, 3048, 3085, 3110, 3119, 3124, 3128, 3134, 3138, 3181, 3192, 3202, 3441, 3457, 3582
Zero-point energy: 807 kJ/mol
Entropy at 298.15 K (vibrations below 60 cm^-1 counted as 60): 633.7 J/(mol K)
Rotational constants (GHz): 0.627, 0.145, 0.129

CCO[C@](O)(C#N)C(=O)c1cccc([C@@H](Cl)Oc2nnon2)c1Cl, C13H10Cl2N4O5

34
CCO[C@](O)(C#N)C(=O)c1cccc([C@@H](Cl)Oc2nnon2)c1Cl
N 1.9152 -0.7554 2.2220
C -1.9962 -0.2950 -1.0746
C -0.9760 3.2343 -0.1438
N -3.3617 6.0537 2.2732
C 0.4073 -0.1748 -1.0538
Cl 1.7870 2.0674 -0.4684
N -1.3900 5.4568 1.4024
O -2.0301 6.4085 2.1407
H 0.7944 -5.9445 0.9148
H -0.1740 3.5257 0.5286
O 3.5558 -2.1329 -0.3851
H -2.9035 -0.8620 -1.2204
N -3.5489 4.9689 1.6684
H 2.6552 -4.3631 0.3933
C 0.6233 -5.0880 0.2653
O -2.2320 3.4736 0.4566
C 1.7400 -0.8195 -1.2440
O 2.4535 -0.6249 -2.1948
H -0.6921 -1.9588 -1.4784
C -2.0679 1.0453 -0.7228
C -0.7620 -0.9112 -1.2270
C -2.3340 4.6070 1.1385
H 1.5525 -3.6635 1.5944
H -0.3865 -4.7207 0.4373
Cl -0.8006 4.2672 -1.5950
H 0.7063 -5.4160 -0.7688
C 0.3297 1.1720 -0.7041
C -0.9078 1.7888 -0.5246
C 1.6374 -4.0149 0.5632
H -3.0263 1.5231 -0.5877
O 1.3687 -2.9169 -0.3248
C 2.0876 -1.2401 1.1866
H 3.7460 -1.8581 -1.2959
C 2.2295 -1.8322 -0.1709

Harmonic vibrations (cm^-1): 11, 22, 30, 44, 50, 55, 59, 74, 90, 102, 105, 133, 140, 164, 192, 201, 208, 254, 255, 288, 306, 310, 344, 372, 384, 402, 428, 453, 469, 494, 496, 522, 572, 578, 625, 645, 666, 701, 733, 748, 752, 754, 763, 775, 816, 826, 828, 880, 906, 938, 947, 998, 1003, 1049, 1057, 1062, 1078, 1095, 1114, 1136, 1144, 1147, 1190, 1193, 1217, 1271, 1287, 1302, 1314, 1318, 1335, 1394, 1406, 1416, 1441, 1470, 1492, 1495, 1502, 1511, 1535, 1621, 1631, 1641, 1785, 2286, 3038, 3053, 3101, 3129, 3136, 3140, 3203, 3219, 3224, 3678
Zero-point energy: 603 kJ/mol
Entropy at 298.15 K (vibrations below 60 cm^-1 counted as 60): 677.5 J/(mol K)
Rotational constants (GHz): 0.449, 0.098, 0.095

CCO[C@](O)(C(=O)O)c1cnccc1[C@@H](C#N)Nc1ncno1, C13H13N5O5

36
CCO[C@](O)(C(=O)O)c1cnccc1[C@@H](C#N)Nc1ncno1
C 1.5720 1.0721 -3.1393
O -2.5902 1.3090 -2.6508
N 2.0784 1.3458 -4.1419
C -1.3806 -0.4506 0.4879
C 1.0979 -0.9379 0.0532
C 0.0827 -0.1938 0.9074
H -2.5809 -1.8018 0.0466
H -0.4231 -1.7341 4.5246
H -2.6787 4.2749 -1.5634
H -0.7521 -0.2784 -2.7585
C 2.9690 -2.4079 -1.2895
O -1.6323 -1.7298 0.2185
N -1.2031 2.6992 -1.6179
H -0.5514 1.6165 0.7699
C -0.5631 -0.0370 3.2151
C 2.4589 -1.2629 -1.8889
C -2.4310 3.2678 -1.8515
N 2.5848 -2.8390 -0.0917
O 0.3085 1.1760 0.8362
C 1.6713 -2.1073 0.5513
C 0.8887 0.7102 -1.8834
C -1.3869 1.5179 -2.1267
H 2.8097 -0.9657 -2.8668
C 1.5024 -0.5100 -1.2207
C -0.1990 -0.6695 4.5348
H 0.9538 1.5620 -1.2111
H 0.8616 -0.5391 4.7376
H 1.3753 -2.4633 1.5254
H 3.7144 -3.0033 -1.8000
N -3.3053 2.5200 -2.4536
N -0.5268 0.4661 -2.1169
H -0.3411 1.0300 3.2150
H -1.6275 -0.1687 3.0019
O 0.2250 -0.6851 2.2140
O -2.2141 0.4199 0.4957
H -0.7673 -0.2024 5.3375

Harmonic vibrations (cm^-1): 33, 36, 43, 49, 70, 72, 81, 92, 104, 131, 142, 165, 176, 189, 233, 262, 267, 292, 308, 315, 345, 366, 382, 401, 422, 454, 475, 510, 532, 567, 571, 602, 615, 631, 654, 661, 688, 753, 761, 767, 800, 807, 829, 850, 887, 903, 916, 926, 961, 968, 981, 987, 1007, 1040, 1054, 1092, 1123, 1124, 1134, 1156, 1176, 1189, 1200, 1213, 1238, 1256, 1264, 1266, 1285, 1315, 1318, 1339, 1373, 1382, 1408, 1432, 1439, 1448, 1494, 1510, 1511, 1528, 1535, 1593, 1608, 1638, 1654, 1800, 2291, 3025, 3053, 3088, 3128, 3134, 3140, 3181, 3204, 3229, 3270, 3598, 3705, 3756
Zero-point energy: 706 kJ/mol
Entropy at 298.15 K (vibrations below 60 cm^-1 counted as 60): 633.4 J/(mol K)
Rotational constants (GHz): 0.338, 0.255, 0.169